## Calculated reaction enthalpies from bond strengths (gas phase, 298.15 K, bond dissociation enthalpies in kJ/mol, machine-learned potential, ±2 kJ/mol)

C#CC1CCCCC1F + hydrogen sulfide (S) → FC1CCCCC1S + acetylene (C#C)
Broken: C-C in C#CC1CCCCC1F 521.8, S-H in hydrogen sulfide (S) 380.5
Formed: C-S in FC1CCCCC1S 316.4, C-H in acetylene (C#C) 557.2
ΔH = 902.3 - 873.6 = 28.7 kJ/mol